Proton affinities, computed (gas phase, 298.15 K, from a machine-learned potential, ±0.02 eV):

**CC(C)(C)COC(=O)NCC#N**

{"ion_formed": "CC(C)(C)COC(=[OH+])NCC#N", "atom": "O", "proton_affinity_ev": 8.700}
{"ion_formed": "CC(C)(C)C[OH+]C(=O)NCC#N", "atom": "O", "proton_affinity_ev": 7.668}

**FCc1ccnc(C(F)F)n1**

{"ion_formed": "FCc1cc[nH+]c(C(F)F)n1", "atom": "N", "proton_affinity_ev": 9.067}
{"ion_formed": "FCc1ccnc(C(F)F)[nH+]1", "atom": "N", "proton_affinity_ev": 9.036}

**O=C1CC(=O)N(Cl)C(=O)N1**

{"ion_formed": "O=C1CC(=O)N(Cl)C(=[OH+])N1", "atom": "O", "proton_affinity_ev": 8.206}
{"ion_formed": "O=C1CC(=[OH+])N(Cl)C(=O)N1", "atom": "O", "proton_affinity_ev": 8.177}
{"ion_formed": "O=C1CC(=[OH+])NC(=O)N1Cl", "atom": "O", "proton_affinity_ev": 8.058}